Conformers, calculated (isolated molecules, atoms numbered as in the SMILES, hydrogens last, from a machine-learned potential, ±0.4 kJ/mol)

CC(=O)[C@]1(S)CSC[C@](F)(S)C1:

conformer: shape, energy above the lowest (kJ/mol)
- 1: C1-C2-C4-S5 39°; C2-C4-S5-H16 -179°; C8-C9-S11-H21 54°; C2 on C4 equatorial; S5 on C4 axial; F10 on C9 axial; S11 on C9 equatorial, 0.00
- 2: C1-C2-C4-S5 -46°; C2-C4-S5-H16 -172°; C8-C9-S11-H21 54°; C2 on C4 equatorial; S5 on C4 axial; F10 on C9 axial; S11 on C9 equatorial, 1.17
- 3: C1-C2-C4-S5 -65°; C2-C4-S5-H16 -168°; C8-C9-S11-H21 53°; C2 on C4 equatorial; S5 on C4 axial; F10 on C9 axial; S11 on C9 equatorial, 1.33
- 4: C1-C2-C4-S5 -46°; C2-C4-S5-H16 -172°; C8-C9-S11-H21 -175°; C2 on C4 equatorial; S5 on C4 axial; F10 on C9 axial; S11 on C9 equatorial, 1.64
- 5: C1-C2-C4-S5 -66°; C2-C4-S5-H16 -170°; C8-C9-S11-H21 -175°; C2 on C4 equatorial; S5 on C4 axial; F10 on C9 axial; S11 on C9 equatorial, 1.86

C[C@H](c1ccc(F)cc1)[C@]1(C)CO[C@H]2CCCC[C@H]2C1:

- 1: C1-C2-C3-C4 138°; C1-C2-C10-C11 67°; C2 on C10 axial; C11 on C10 equatorial; C15 on C14 axial; C18 on C19 equatorial; O13 on C14 equatorial; C20 on C19 axial, 0.00
- 2: C1-C2-C3-C4 -48°; C1-C2-C10-C11 61°; C2 on C10 axial; C11 on C10 equatorial; C15 on C14 axial; C18 on C19 equatorial; O13 on C14 equatorial; C20 on C19 axial, 0.02
- 3: C1-C2-C3-C4 131°; C1-C2-C10-C11 64°; C2 on C10 equatorial; C11 on C10 axial; C15 on C14 equatorial; C18 on C19 axial; O13 on C14 axial; C20 on C19 equatorial, 0.28
- 4: C1-C2-C3-C4 -43°; C1-C2-C10-C11 -60°; C2 on C10 equatorial; C11 on C10 axial; C15 on C14 equatorial; C18 on C19 axial; O13 on C14 axial; C20 on C19 equatorial, 2.34
- 5: C1-C2-C3-C4 127°; C1-C2-C10-C11 -177°; C2 on C10 equatorial; C11 on C10 axial; C15 on C14 equatorial; C18 on C19 axial; O13 on C14 axial; C20 on C19 equatorial, 9.13

C[C@H](c1ccc(F)cc1)[C@]1(C)CO[C@@H]2CCCC[C@H]2C1:

- 1: C1-C2-C3-C4 -45°; C1-C2-C10-C11 66°; C2 on C10 axial; C11 on C10 equatorial; C15 on C14 equatorial; C18 on C19 equatorial; O13 on C14 equatorial; C20 on C19 equatorial, 0.00
- 2: C1-C2-C3-C4 -48°; C1-C2-C10-C11 -167°; C2 on C10 axial; C11 on C10 equatorial; C15 on C14 equatorial; C18 on C19 equatorial; O13 on C14 equatorial; C20 on C19 equatorial, 11.83
- 3: C1-C2-C3-C4 -34°; C1-C2-C10-C11 -44°; C2 on C10 axial; C11 on C10 equatorial; C15 on C14 equatorial; C18 on C19 equatorial; O13 on C14 equatorial; C20 on C19 equatorial, 13.43

C[C@H](c1ccc(F)cc1)[C@@]1(C)CO[C@H]2CCCC[C@H]2C1:

- 1: C1-C2-C3-C4 133°; C1-C2-C10-C11 64°, 0.00
- 2: C1-C2-C3-C4 -49°; C1-C2-C10-C11 -173°, 1.39
- 3: C1-C2-C3-C4 -51°; C1-C2-C10-C11 -53°, 3.03
- 4: C1-C2-C3-C4 131°; C1-C2-C10-C11 66°, 10.51
- 5: C1-C2-C3-C4 130°; C1-C2-C10-C11 -174°, 11.31

CCO/C(=N\c1ccccc1)c1nnsn1:

- 1: C1-C2-O3-C4 58°; C2-O3-C4-N5 38°; C4-N5-C6-C7 -123°; O3-C4-C12-N13 35°, 0.00
- 2: C1-C2-O3-C4 -59°; C2-O3-C4-N5 -37°; C4-N5-C6-C7 -63°; O3-C4-C12-N13 153°, 0.27
- 3: C1-C2-O3-C4 67°; C2-O3-C4-N5 -149°; C4-N5-C6-C7 -99°; O3-C4-C12-N13 46°, 2.54
- 4: C1-C2-O3-C4 164°; C2-O3-C4-N5 -160°; C4-N5-C6-C7 -104°; O3-C4-C12-N13 -133°, 3.28
- 5: C1-C2-O3-C4 -129°; C2-O3-C4-N5 -147°; C4-N5-C6-C7 -90°; O3-C4-C12-N13 35°, 4.82

C[C@H]1OCC[C@H]1Oc1nnc2ccccc2n1:

- 1: C5-C6-O7-C8 -82°; C6-O7-C8-N9 179°, 0.00
- 2: C5-C6-O7-C8 -157°; C6-O7-C8-N9 178°, 0.29
- 3: C5-C6-O7-C8 -155°; C6-O7-C8-N9 -179°, 0.36
- 4: C5-C6-O7-C8 -81°; C6-O7-C8-N9 -2°, 4.12
- 5: C5-C6-O7-C8 -157°; C6-O7-C8-N9 3°, 4.27